**Calculated bond strengths of C#Cc1nccnc1N (isolated molecules, 298.15 K, from a machine-learned potential, ±0.5 kcal/mol)**

bond	radicals formed	bond dissociation enthalpy (kcal/mol)
C-C	[C]#C + Nc1[c]nccn1	133.4
C-H	[C]#Cc1nccnc1N + [H]	128.0
C-H	C#Cc1n[c]cnc1N + [H]	109.3
C-N	C#Cc1[c]nccn1 + [NH2]	108.2
C-H	C#Cc1nc[c]nc1N + [H]	107.9
N-H	C#Cc1nccnc1[NH] + [H]	98.0